Electron affinities of radicals (computed, gas phase, 298.15 K, ±2 kJ/mol)

| radical | anion | electron affinity (kJ/mol) |
| --- | --- | --- |
| COC(=O)CC#CCC[O] | COC(=O)CC#CCC[O-] | 200 |
| COC(=O)[CH]C#CCCO | COC(=O)[CH-]C#CCCO | 204 |
| CC(=O)OCNC(=O)[C](N)C(=O)O | CC(=O)OCNC(=O)[C-](N)C(=O)O | 234 |
| [CH2]C(=O)OCNC(=O)C(N)C(=O)O | [CH2-]C(=O)OCNC(=O)C(N)C(=O)O | 238 |
| COc1ccc(C(O)[S])cc1 | COc1ccc(C(O)[S-])cc1 | 247 |
| O=CC1=CC=C(C2CC2)[N]1 | O=Cc1ccc(C2CC2)[n-]1 | 263 |
| CC(=O)OC[N]C(=O)C(N)C(=O)O | CC(=O)OC[N-]C(=O)C(N)C(=O)O | 394 |
| CC(=O)OCNC(=O)C(N)C([O])=O | CC(=O)OCNC(=O)C(N)C(=O)[O-] | 415 |